## Geometry (computed, isolated molecules, Å, at the energy minimum)

24
C11H11ClO
H -1.45 1.26 -2.89
C 2.14 1.85 0.77
H 1.23 2.34 0.44
H 2.98 2.48 1.00
C -0.16 -2.96 0.26
C -0.13 0.20 0.06
C -1.36 1.07 -1.83
H 1.53 -3.29 -0.97
H -0.53 -3.95 0.09
C -2.38 1.47 -0.97
C -0.24 0.44 -1.31
H 3.14 0.07 1.22
H -0.74 -2.30 0.88
H -1.09 0.41 1.96
H -3.10 1.55 1.04
C 0.99 -2.61 -0.32
Cl -3.77 2.26 -1.62
C -2.29 1.24 0.39
C -1.17 0.60 0.90
O 1.66 -1.43 -0.24
C 1.10 -0.44 0.63
H 0.84 -0.93 1.58
H 0.56 0.13 -1.97
C 2.22 0.53 0.89

Structure: C=CO[C@@H](C=C)c1ccc(Cl)cc1

26
C10H12ClNO2
O 0.63 -2.11 -3.06
C 0.46 -0.95 -2.75
C 0.33 -0.16 3.68
N -0.15 0.75 2.66
H 0.26 -1.76 1.78
H 0.37 0.37 4.63
C 0.09 0.86 -1.04
H -2.19 0.43 3.14
H 0.54 0.56 -5.58
H 1.34 -0.49 3.43
C -1.47 1.26 3.02
O 0.40 0.05 -3.63
C 0.21 -1.01 1.00
H 0.06 1.60 -1.82
H -1.41 1.80 3.96
H -1.85 1.93 2.25
C 0.37 -1.42 -0.32
H 1.49 -0.89 -5.13
C 0.30 -0.48 -1.35
H -0.27 -1.01 -5.29
Cl -0.21 2.95 0.60
H -0.31 -1.05 3.80
C 0.55 -0.36 -5.00
H 0.53 -2.45 -0.57
C -0.02 0.33 1.33
C -0.06 1.25 0.28

Structure: COC(=O)c1ccc(N(C)C)c(Cl)c1

25
C9H14O2
H 0.08 -1.16 -0.62
H -2.95 -0.21 -1.70
O -0.63 2.94 1.82
H -2.01 -1.06 2.10
H -1.81 0.93 -0.95
C -0.66 1.79 1.65
C 2.26 -1.24 -0.51
C 2.34 -0.33 -1.75
O -2.38 -0.73 0.17
H 0.52 1.04 -1.72
H 1.42 0.24 1.72
C -2.67 0.28 -0.77
C 1.29 0.59 -1.09
H -3.51 0.90 -0.43
H 0.49 -1.24 1.84
H 2.29 -2.32 -0.65
H 1.92 -0.83 -2.63
H 1.77 1.38 -0.50
H -2.82 0.48 1.78
C -0.70 0.49 1.48
C -2.04 -0.20 1.44
H 3.01 -0.96 0.24
H 3.30 0.10 -2.01
C 0.58 -0.30 1.28
C 0.90 -0.59 -0.17

Structure: COCC(=C=O)CC1CCC1